# Bonds broken and formed (calculated, isolated molecules, 298.15 K, bond dissociation enthalpies in kcal/mol, from a machine-learned potential, ±0.6 kcal/mol)

CC(=O)C1CCCC(C2CC2)O1 + [H][H] -> CC=O + C1CCC(C2CC2)OC1: ΔH -0.3 kcal/mol
  broken: C-C in CC(=O)C1CCCC(C2CC2)O1 80.6, H-H in [H][H] 104.1
  formed: C-H in CC=O 89.1, C-H in C1CCC(C2CC2)OC1 95.9

CC(=O)NCSC(=O)COC(C)=O + Br -> CC(=O)Br + CC(=O)NCSC(=O)CO: ΔH 11.0 kcal/mol
  broken: C-O in CC(=O)NCSC(=O)COC(C)=O 100.6, Br-H in Br 87.2
  formed: C-Br in CC(=O)Br 69.3, O-H in CC(=O)NCSC(=O)CO 107.5